Calculated bond strengths of C=CC=CC#CC (isolated molecules, 298.15 K, ±0.4 kcal/mol)

| bond | radicals formed | bond dissociation enthalpy (kcal/mol) |
| --- | --- | --- |
| C-C | [CH]=CC=C + [C]#CC | 139.4 |
| C-C | [C]#CC=CC=C + [CH3] | 121.0 |
| C-C | [CH]=C + [CH]=CC#CC | 118.8 |
| C-H | [CH]=CC=CC#CC + [H] | 111.6 |
| C-H | C=C[C]=CC#CC + [H] | 104.9 |
| C-H | C=CC=[C]C#CC + [H] | 101.6 |
| C-H | C=[C]C=CC#CC + [H] | 97.4 |
| C-H | [CH2]C#CC=CC=C + [H] | 86.0 |